Effects of one substituent, calculated (gas phase, 298.15 K, from a machine-learned potential, ±0.5 kcal/mol):

Bond dissociation enthalpy:

| substituent | molecule | product | bond dissociation enthalpy (kcal/mol) |
| --- | --- | --- | --- |
| H | CNC(=O)COOC | C[N]C(=O)COOC + [H] | 109.8 |
| isopropyl | COOCC(=O)NCC(C)C | COOCC(=O)[N]CC(C)C + [H] | 110.0 |
| acetamido | COOCC(=O)NCNC(C)=O | COOCC(=O)[N]CNC(C)=O + [H] | 110.7 |
| methoxy | COCNC(=O)COOC | COC[N]C(=O)COOC + [H] | 111.0 |
| trifluoromethyl | COOCC(=O)NCC(F)(F)F | COOCC(=O)[N]CC(F)(F)F + [H] | 111.2 |
| aminomethyl | COOCC(=O)NCCN | COOCC(=O)[N]CCN + [H] | 111.3 |
| carbamoyl | COOCC(=O)NCC(N)=O | COOCC(=O)[N]CC(N)=O + [H] | 112.1 |
| nitro | COOCC(=O)NC[N+](=O)[O-] | COOCC(=O)[N]C[N+](=O)[O-] + [H] | 114.6 |

| substituent | molecule | product | bond dissociation enthalpy (kcal/mol) |
| --- | --- | --- | --- |
| methylthio | CSCC(N)CC(=O)O | [CH2]SC + N[CH]CC(=O)O | 76.2 |
| formyl | NC(CC=O)CC(=O)O | N[CH]CC(=O)O + [CH2]C=O | 77.1 |
| methoxycarbonyl | COC(=O)CC(N)CC(=O)O | [CH2]C(=O)OC + N[CH]CC(=O)O | 80.1 |
| cyclopropyl | NC(CC(=O)O)CC1CC1 | N[CH]CC(=O)O + [CH2]C1CC1 | 80.8 |
| ethyl | CCCC(N)CC(=O)O | [CH2]CC + N[CH]CC(=O)O | 82.4 |
| isopropyl | CC(C)CC(N)CC(=O)O | [CH2]C(C)C + N[CH]CC(=O)O | 82.6 |
| aminomethyl | NCCC(N)CC(=O)O | [CH2]CN + N[CH]CC(=O)O | 82.8 |
| acetoxy | CC(=O)OCC(N)CC(=O)O | [CH2]OC(C)=O + N[CH]CC(=O)O | 83.0 |

Hydrolysis of the C(=O)-N bond with O:

| substituent | molecule | product | reaction enthalpy (kcal/mol) |
| --- | --- | --- | --- |
| fluoro | [N-]=[N+]=CCC(=O)NCF | NCF + [N-]=[N+]=CCC(=O)O | 2.1 |
| acetoxy | CC(=O)OCNC(=O)CC=[N+]=[N-] | CC(=O)OCN + [N-]=[N+]=CCC(=O)O | 4.8 |
| methylsulfonyl | CS(=O)(=O)CNC(=O)CC=[N+]=[N-] | CS(=O)(=O)CN + [N-]=[N+]=CCC(=O)O | 5.2 |
| H | CNC(=O)CC=[N+]=[N-] | CN + [N-]=[N+]=CCC(=O)O | 6.4 |
| cyclopropyl | [N-]=[N+]=CCC(=O)NCC1CC1 | NCC1CC1 + [N-]=[N+]=CCC(=O)O | 6.5 |
| isopropyl | CC(C)CNC(=O)CC=[N+]=[N-] | CC(C)CN + [N-]=[N+]=CCC(=O)O | 7.6 |
| dimethylamino | CN(C)CNC(=O)CC=[N+]=[N-] | CN(C)CN + [N-]=[N+]=CCC(=O)O | 7.6 |
| benzyl | [N-]=[N+]=CCC(=O)NCCc1ccccc1 | NCCc1ccccc1 + [N-]=[N+]=CCC(=O)O | 8.9 |